# Bond lengths and angles of C=CO[C@@H](/C=C/C1CCC1)c1ccncc1, calculated (gas phase, atoms numbered as in the SMILES, hydrogens last)

bond: length (Å)
C1=C2: 1.333
C2-O3: 1.358
O3-C4: 1.423
C4-C5: 1.497
C5=C6: 1.333
C6-C7: 1.484
C7-C8: 1.551
C8-C9: 1.543
C9-C10: 1.543
C4-C11: 1.514
C11:C12: 1.391
C12:C13: 1.388
C13:N14: 1.336
N14:C15: 1.335
C15:C16: 1.391
C10-C7: 1.551
C16:C11: 1.388
C1-H17: 1.078
C1-H18: 1.078
C2-H19: 1.081
C4-H20: 1.094
C5-H21: 1.085
C6-H22: 1.088
C7-H23: 1.091
C8-H24: 1.091
C8-H25: 1.088
C9-H26: 1.087
C9-H27: 1.089
C10-H28: 1.090
C10-H29: 1.087
C12-H30: 1.082
C13-H31: 1.082
C15-H32: 1.082
C16-H33: 1.080

angle: value (degrees)
C1-C2-O3: 128.1
C2-O3-C4: 116.7
O3-C4-C5: 107.0
O3-C4-C11: 112.0
C5-C4-C11: 110.3
C4-C5-C6: 123.2
C5-C6-C7: 125.0
C6-C7-C8: 118.6
C6-C7-C10: 118.6
C8-C7-C10: 87.4
C7-C8-C9: 88.5
C8-C9-C10: 88.0
C9-C10-C7: 88.5
C4-C11-C12: 120.0